**Heats of reaction (calculated, gas phase, 298.15 K, machine-learned potential, ±0.03 eV)**

reaction                                                                                 ΔH (eV)  ΔG (eV)  log10 K
CC(=O)OCC=CCO + 1,3-butadiene, C=CC=C = CC(=O)OCC1CC=CCC1CO                              -1.735   -1.104   18.7
CC(=O)OCC=CCO + methane, C = ethane, CC + O=COCC=CCO                                     0.498    0.426    -7.2
CC(=O)OCC=CCO + hydrogen chloride, Cl = CC(=O)OCC(Cl)CCO                                 -0.624   -0.201   3.4
CC(=O)OCC=CCO = CC(=O)OCC=CC=O + hydrogen, [H][H]                                        0.662    0.231    -3.9
CC(=O)OCC=CCO + water, O = CC(=O)OCCC(O)CO                                               -0.538   -0.045   0.8
CC(=O)OCC=CCO + water, O = acetic acid, CC(=O)O + OCC=CCO                                0.218    0.091    -1.5
CC(=O)OCC=CCO + chlorine, ClCl = CC(=O)OC(Cl)C=CCO + hydrogen chloride, Cl               -1.245   -1.279   21.6
CC(=O)OCC=CCO + hydrogen bromide, Br = CC(=O)OCCC(Br)CO                                  -0.832   -0.390   6.6
CCC=CC(=O)CCC + hydrogen chloride, Cl = CCCC(=O)CC(Cl)CC                                 -0.601   -0.098   1.7
CCC=CC(=O)CCC + water, O = CCCC(=O)CC(O)CC                                               -0.503   0.011    -0.2
CCC=CC(=O)CCC + methanol, CO = CCC=CC(O)(CCC)OC                                          -0.255   0.316    -5.3
CCC=CC(=O)CCC + hydrogen bromide, Br = CCCC(=O)C(Br)CCC                                  -0.613   -0.118   2.0
CCC=CC(=O)CCC + hydrogen cyanide, C#N = CCC=CC(O)(C#N)CCC                                -0.391   0.108    -1.8
CCC=CC(=O)CCC + methane, C = C=CC(=O)CCC + propane, CCC                                  0.256    0.201    -3.4
CCC=CC(=O)CCC + hydrogen chloride, Cl = CCCC(=O)C(Cl)CCC                                 -0.499   0.007    -0.1
CCC=CC(=O)CCC + 1,3-butadiene, C=CC=C = CCCC(=O)C1CC=CCC1CC                              -1.620   -0.936   15.8
C=CC=C(C#N)C=O + hydrogen bromide, Br = CC(Br)C=C(C#N)C=O                                -0.568   -0.111   1.9
C=CC=C(C#N)C=O + bromine, BrBr = N#CC(C=O)=CC(Br)CBr                                     -0.955   -0.472   8.0
C=CC=C(C#N)C=O + hydrogen cyanide, C#N = C=CC=C(C#N)C(O)C#N                              -0.377   0.093    -1.6
C=CC=C(C#N)C=O + bromine, BrBr = C=CC(Br)C(Br)(C#N)C=O                                   -0.478   0.010    -0.2
C=CC=C(C#N)C=O + water, O = CC(O)C=C(C#N)C=O                                             -0.287   0.184    -3.1
C=CC=C(C#N)C=O + ethylene, C=C = N#CC1(C=O)C=CCCC1                                       -1.478   -0.879   14.9
C=CC=C(C#N)C=O + methanol, CO = C=CC=C(C#N)C(O)OC                                        -0.346   0.203    -3.4
C=CC=C(C#N)C=O + hydrogen, [H][H] = CCC=C(C#N)C=O                                        -1.155   -0.795   13.4
N#CCCC(=O)CCO + methane, C = acetonitrile, CC#N + CCC(=O)CCO                             0.047    -0.008   0.1
N#CCCC(=O)CCO + chlorine, ClCl = N#CC(Cl)CC(=O)CCO + hydrogen chloride, Cl               -0.994   -0.949   16.0
N#CCCC(=O)CCO + water, O = N#CCCC(O)(O)CCO                                               -0.258   0.265    -4.5
N#CCCC(=O)CCO = N#CCCC(=O)CC=O + hydrogen, [H][H]                                        0.900    0.501    -8.5
N#CCCC(=O)CCO + hydrogen cyanide, C#N = N#CCCC(O)(C#N)CCO                                -0.430   0.080    -1.4
N#CCCC(=O)CCO + hydrogen, [H][H] = N#CCCC(O)CCO                                          -0.662   -0.258   4.4
N#CCCC(=O)CCO = C=CC(=O)CCC#N + water, O                                                 0.429    -0.058   1.0
N#CCCC(=O)CCO + hydroxylamine, NO = N#CCCC(CCO)=NO + water, O                            -0.444   -0.345   5.8
C#Cc1coc(C#C)n1 + chlorine, ClCl = C#Cc1nc(C#C)c(Cl)o1 + hydrogen chloride, Cl           -1.087   -1.071   18.1
C#Cc1coc(C#C)n1 + methane, C = acetylene, C#C + C#Cc1coc(C)n1                            0.030    0.014    -0.2
C#Cc1coc(C#C)n1 + nitric acid, O[N+](=O)[O-] = C#Cc1nc(C#C)c([N+](=O)[O-])o1 + water, O  -0.859   -0.809   13.7
C#Cc1coc(C#C)n1 + methane, C = acetylene, C#C + C#Cc1nc(C)co1                            0.182    0.173    -2.9
C#Cc1coc(C#C)n1 + hydrogen, [H][H] = C#Cc1nc(C=C)co1                                     -1.930   -1.542   26.1
C#Cc1coc(C#C)n1 + hydrogen, [H][H] = C#Cc1coc(C=C)n1                                     -2.045   -1.657   28.0
COC(=O)OCP(C)C + chlorine, ClCl = CP(C)COC(=O)OCCl + hydrogen chloride, Cl               -1.212   -1.181   20.0
COC(=O)OCP(C)C + water, O = methanol, CO + CP(C)COC(=O)O                                 0.213    0.155    -2.6
COC(=O)OCP(C)C + chlorine, ClCl = COC(=O)OC(Cl)P(C)C + hydrogen chloride, Cl             -1.250   -1.226   20.7
COC(=O)OCP(C)C + water, O = COC(=O)O + CP(C)CO                                           0.198    0.128    -2.2